Relaxed molecules, calculated positions (bohr). Atoms in the order of the SMILES, hydrogens last

N1: at (2.531, -1.090, 5.402)
C2: at (3.302, 0.341, 3.245)
S3: at (5.532, -1.220, 1.033)
S4: at (3.675, -4.458, 0.154)
C5: at (1.858, -3.600, -2.658)
C6: at (0.025, -1.508, -2.174)
C7: at (-2.182, -1.956, -0.791)
C8: at (-3.833, -0.003, -0.230)
C9: at (-3.240, 2.412, -1.068)
N10: at (-4.974, 4.494, -0.477)
O11: at (-4.399, 6.607, -1.211)
O12: at (-6.888, 3.987, 0.712)
C13: at (-1.077, 2.921, -2.447)
C14: at (0.554, 0.937, -2.997)
H15: at (4.041, -1.656, 6.426)
H16: at (1.585, -2.659, 4.850)
H17: at (4.338, 2.022, 3.823)
H18: at (1.654, 0.915, 2.164)
H19: at (0.892, -5.347, -3.170)
H20: at (3.177, -3.111, -4.156)
H21: at (-2.591, -3.847, -0.134)
H22: at (-5.543, -0.311, 0.834)
H23: at (-0.698, 4.827, -3.063)
H24: at (2.263, 1.295, -4.060)

Bonds of each atom but hydrogen, with their lengths:
N1: C2 2.701, H15 1.910, H16 1.913
C2: N1 2.701, S3 3.508, H17 2.057, H18 2.053
S3: C2 3.508, S4 3.835
S4: S3 3.835, C5 3.456
C5: S4 3.456, C6 2.823, H19 2.061, H20 2.055
C6: C5 2.823, C7 2.643, C14 2.633
C7: C6 2.643, C8 2.618, H21 2.043
C8: C7 2.618, C9 2.624, H22 2.037
C9: C8 2.624, N10 2.773, C13 2.615
N10: C9 2.773, O11 2.310, O12 2.310
O11: N10 2.310
O12: N10 2.310
C13: C9 2.615, C14 2.627, H23 2.039
C14: C6 2.633, C13 2.627, H24 2.044

Double bond: N10=O11
Aromatic bonds: C6:C7, C6:C14, C7:C8, C8:C9, C9:C13, C13:C14

SMILES: NCSSCc1ccc([N+](=O)[O-])cc1

---

C1: at (0.203, -4.465, 4.483)
C2: at (1.947, -4.082, 2.274)
O3: at (4.190, -4.523, 2.377)
C4: at (0.679, -3.073, -0.094)
C5: at (2.531, -2.310, -2.079)
C6: at (2.455, -0.337, -3.668)
C7: at (0.539, 1.674, -3.763)
O8: at (0.890, 3.737, -4.663)
O9: at (-1.689, 0.977, -2.688)
C10: at (-3.467, 2.907, -2.232)
S11: at (-3.432, 3.812, 1.089)
C12: at (-0.279, 5.052, 1.174)
O13: at (-3.374, 1.428, 2.569)
H14: at (1.226, -5.271, 6.067)
H15: at (-1.356, -5.701, 3.943)
H16: at (-0.636, -2.655, 5.007)
H17: at (-0.514, -4.604, -0.821)
H18: at (-0.622, -1.579, 0.450)
H19: at (4.187, -3.509, -2.188)
H20: at (4.014, -0.013, -4.944)
H21: at (-5.333, 2.116, -2.572)
H22: at (-3.130, 4.571, -3.396)
H23: at (1.049, 3.527, 0.801)
H24: at (-0.001, 5.763, 3.081)
H25: at (-0.079, 6.563, -0.205)

Bonds of each atom but hydrogen, with their lengths:
C1: C2 2.840, H14 2.051, H15 2.061, H16 2.063
C2: C1 2.840, O3 2.288, C4 2.869
O3: C2 2.288
C4: C2 2.869, C5 2.820, H17 2.073, H18 2.054
C5: C4 2.820, C6 2.534, H19 2.047
C6: C5 2.534, C7 2.779, H20 2.040
C7: C6 2.779, O8 2.278, O9 2.570
O8: C7 2.278
O9: C7 2.570, C10 2.663
C10: O9 2.663, S11 3.442, H21 2.055, H22 2.058
S11: C10 3.442, C12 3.389, O13 2.807
C12: S11 3.389, H23 2.056, H24 2.054, H25 2.055
O13: S11 2.807

Double bonds: C2=O3, C5=C6, C7=O8, S11=O13

C5=C6 Z: C4 and C7 on the same side

SMILES: CC(=O)C/C=C\C(=O)OC[S@](C)=O